# Calculated isomers (isolated molecules, 298.15 K)

## C6H11NO2S2 (±0.2 kcal/mol)

isomer	relative enthalpy (kcal/mol)
NC(=O)[C@@H](CO)[C@H]1CSCS1	0.0
NC(=O)[C@@H](CO)[C@@H]1CSCS1	1.4

## C11H11ClO (±0.2 kcal/mol)

isomer	relative enthalpy (kcal/mol)
C=C(C)[C@@H]1O[C@H]1c1ccc(Cl)cc1	0.0
C=C(C)[C@@H]1O[C@@H]1c1ccc(Cl)cc1	0.8

## C9H21ClN2O3SSi (±0.3 kcal/mol)

isomer	relative enthalpy (kcal/mol)
C[Si](C)(C)[C@@H]1NCC[C@]1(Cl)S(=O)(=O)NCCO	0.0
C[Si](C)(C)[C@@H]1NCC[C@@]1(Cl)S(=O)(=O)NCCO	0.7

## C8H11NO2 (±0.2 kcal/mol)

isomer	relative enthalpy (kcal/mol)
C=C(C)/C=C/C=N/OC(C)=O	0.0
C=C(C)/C=C/C=N\OC(C)=O	0.3
C=C(C)/C=C\C=N\OC(C)=O	4.3
C=C(C)/C=C\C=N/OC(C)=O	5.0

## C9H14F2NO3P (±0.3 kcal/mol)

isomer	relative enthalpy (kcal/mol)
C[P@@](CC[C@H](O)OCC(F)F)c1cnoc1	0.0
C[P@@](CC[C@@H](O)OCC(F)F)c1cnoc1	0.3

## C6H11Cl (±0.17 kcal/mol)

isomer	relative enthalpy (kcal/mol)
C[C@@H]1CCC[C@@H]1Cl	0.0
C[C@@H]1CCC[C@H]1Cl	0.1

## C6H14N2O2S (±0.2 kcal/mol)

isomer	relative enthalpy (kcal/mol)
CN[C@@H]1SC[C@@H]1N(O)CCO	0.0
CN[C@@H]1SC[C@H]1N(O)CCO	2.6

## C10H14O2 (±0.5 kcal/mol)

isomer	relative enthalpy (kcal/mol)
CC(C)COc1cccc(O)c1	0.0
C=CCC(=O)CCC(=O)C(=C)C	20.8
C=C(C)C[C@@H](CO)c1ccco1	23.8
CC(=O)C/C=C\[C@@H]1C[C@H]1C(C)=O	25.0
O=C1O[C@@H](C2CC2)C[C@H]1C1CC1	26.7
CC(=O)O/C=C\C=C\C1CCC1	29.1